Computed tautomers (isolated molecules, 298.15 K, from a machine-learned potential, ±0.03 eV):

tautomer A,tautomer B,ΔH (A to B) (eV),ΔG (A to B) (eV)
C=CC(CC(=O)O)CC(C=C)c1ccccc1,C=CC(C=C(O)O)CC(C=C)c1ccccc1,1.095,1.124